Computed positions (Å), relaxed positions (Å), forces (kcal/mol/Å, ±0.2) and work on the way back, half of force times distance (kcal/mol), a distorted molecule. Atoms in the order of the SMILES, hydrogens last

# NCC(N)CN

atom x y z x0 y0 z0 Fx Fy Fz work
N1 -1.184 -1.321 -0.387 -1.207 -1.340 -0.349 -48.7 47.7 31.1 0.7
C2 -0.083 -1.224 0.559 -0.104 -1.281 0.614 -19.5 -38.4 35.8 2.3
C3 0.468 0.120 0.655 0.421 0.145 0.750 -82.8 48.3 14.8 3.3
N4 -0.748 1.078 1.234 -0.672 1.025 1.176 17.9 -50.5 -105.2 5.1
C5 1.057 0.572 -0.676 1.110 0.647 -0.524 94.8 121.8 146.6 18.2
N6 0.098 1.125 -1.478 0.125 1.020 -1.535 -103.0 -88.1 108.4 0.1
H7 -1.516 -2.261 -0.451 -1.549 -2.287 -0.424 -5.1 -13.7 0.2 0.3
H8 -2.029 -0.742 0.097 -1.972 -0.787 0.020 59.8 -40.4 -36.0 4.0
H9 0.804 -1.801 0.334 0.700 -1.927 0.255 -3.3 -20.3 -19.2 2.2
H10 -0.337 -1.561 1.610 -0.395 -1.627 1.611 -1.9 6.6 -22.1 -0.2
H11 1.095 -0.019 1.481 1.174 0.119 1.541 40.6 16.7 20.4 3.4
H12 -0.257 1.777 1.694 -0.329 1.727 1.815 23.3 40.9 26.8 -0.2
H13 -1.029 1.536 0.287 -1.005 1.520 0.354 8.5 -17.2 48.8 1.9
H14 1.733 1.641 -0.273 1.686 1.540 -0.276 -27.2 -69.6 -26.1 4.2
H15 1.797 -0.157 -0.887 1.820 -0.118 -0.861 12.4 -17.2 -33.3 -0.6
H16 0.417 1.436 -2.232 0.577 1.429 -2.341 89.0 98.2 -176.1 16.4
H17 -0.249 0.265 -1.816 -0.382 0.195 -1.829 -54.6 -24.9 -14.9 4.6

Sum of the work: 65.5 kcal/mol. Energy above the relaxed shape: 69.4 kcal/mol